Computed conformers (isolated molecules, atoms numbered as in the SMILES, hydrogens last, from a machine-learned potential, ±0.4 kJ/mol)

**COC[C@H]1CC[C@H]([N+](=O)[O-])C1**

| conformer | shape | energy above the lowest (kJ/mol) |
| --- | --- | --- |
| 1 | C1-O2-C3-C4 180°; O2-C3-C4-C5 -62°; C6-C7-N8-O9 123° | 0.0 |
| 2 | C1-O2-C3-C4 180°; O2-C3-C4-C5 -59°; C6-C7-N8-O9 -65° | 0.2 |
| 3 | C1-O2-C3-C4 -179°; O2-C3-C4-C5 180°; C6-C7-N8-O9 -22° | 1.8 |
| 4 | C1-O2-C3-C4 179°; O2-C3-C4-C5 63°; C6-C7-N8-O9 -68° | 2.1 |
| 5 | C1-O2-C3-C4 -179°; O2-C3-C4-C5 -177°; C6-C7-N8-O9 -61° | 2.1 |

**COC[C@H]1CC[C@@H](c2ccco2)C1**

| conformer | shape | energy above the lowest (kJ/mol) |
| --- | --- | --- |
| 1 | C1-O2-C3-C4 -178°; O2-C3-C4-C5 -61°; C6-C7-C8-C9 94° | 0.0 |
| 2 | C1-O2-C3-C4 -178°; O2-C3-C4-C5 63°; C6-C7-C8-C9 -119° | 1.1 |
| 3 | C1-O2-C3-C4 179°; O2-C3-C4-C5 -180°; C6-C7-C8-C9 -124° | 1.1 |
| 4 | C1-O2-C3-C4 -179°; O2-C3-C4-C5 63°; C6-C7-C8-C9 -122° | 1.4 |
| 5 | C1-O2-C3-C4 178°; O2-C3-C4-C5 179°; C6-C7-C8-C9 -126° | 1.6 |

**COC[C@H]1CC[C@H](c2ccncc2)C1**

| conformer | shape | energy above the lowest (kJ/mol) |
| --- | --- | --- |
| 1 | C1-O2-C3-C4 179°; O2-C3-C4-C5 -63°; C6-C7-C8-C9 -61° | 0.0 |
| 2 | C1-O2-C3-C4 -179°; O2-C3-C4-C5 -63°; C6-C7-C8-C9 -179° | 2.0 |
| 3 | C1-O2-C3-C4 179°; O2-C3-C4-C5 65°; C6-C7-C8-C9 -67° | 3.0 |
| 4 | C1-O2-C3-C4 180°; O2-C3-C4-C5 -56°; C6-C7-C8-C9 -102° | 3.0 |
| 5 | C1-O2-C3-C4 179°; O2-C3-C4-C5 -180°; C6-C7-C8-C9 -74° | 3.3 |

**COC[C@H]1CC[C@@H](c2ccncc2)C1**

| conformer | shape | energy above the lowest (kJ/mol) |
| --- | --- | --- |
| 1 | C1-O2-C3-C4 179°; O2-C3-C4-C5 -59°; C6-C7-C8-C9 -122° | 0.0 |
| 2 | C1-O2-C3-C4 -178°; O2-C3-C4-C5 67°; C6-C7-C8-C9 61° | 2.4 |
| 3 | C1-O2-C3-C4 180°; O2-C3-C4-C5 -57°; C6-C7-C8-C9 -178° | 3.9 |
| 4 | C1-O2-C3-C4 179°; O2-C3-C4-C5 180°; C6-C7-C8-C9 -131° | 4.2 |
| 5 | C1-O2-C3-C4 -180°; O2-C3-C4-C5 64°; C6-C7-C8-C9 -132° | 4.2 |